Proton affinities, computed (isolated molecules, 298.15 K, from a machine-learned potential, ±0.5 kcal/mol):

N=C(CCN)C1CO1:

ion formed,atom,proton affinity (kcal/mol)
NCCC(=[NH2+])C1CO1,N,233.5
N=C(CC[NH3+])C1CO1,N,230.7

N=C(CCO)C1CO1:

ion formed,atom,proton affinity (kcal/mol)
[NH2+]=C(CCO)C1CO1,N,227.4

N=C(CCl)C(=O)O:

ion formed,atom,proton affinity (kcal/mol)
[NH2+]=C(CCl)C(=O)O,N,206.0
N=C(CCl)C(O)=[OH+],O,187.5